Enthalpies of homolysis (computed, gas phase, 298.15 K, ±0.02 eV)

**Nc1cnc(N)cn1**

bond: radicals formed; enthalpy of homolysis (eV)
C-N: amino radical, [NH2] + Nc1cn[c]cn1; 4.497
N-H: [NH]c1cnc(N)cn1 + hydrogen atom, [H]; 3.852
C-H: Nc1[c]nc(N)cn1 + hydrogen atom, [H]; 4.618

**CC(=O)CN=C=S**

C-C: methyl radical, [CH3] + O=[C]CN=C=S; 3.683
C-C: acetyl radical, C[C]=O + [CH2]N=C=S; 3.140
C-N: [CH2]C(C)=O + [N]=C=S; 2.875
C-H: [CH2]C(=O)CN=C=S + hydrogen atom, [H]; 4.173
C-H: CC(=O)[CH]N=C=S + hydrogen atom, [H]; 3.557